# Computed bond strengths (isolated molecules, 298.15 K, ±0.02 eV)

## C=CC(=O)CSC

| bond | radicals formed | bond dissociation enthalpy (eV) |
| --- | --- | --- |
| C-H | [CH]=CC(=O)CSC + [H] | 4.807 |
| C-H | C=[C]C(=O)CSC + [H] | 4.688 |
| C-C | [CH]=C + CSC[C]=O | 4.160 |
| C-H | [CH2]SCC(=O)C=C + [H] | 4.105 |
| C-H | C=CC(=O)[CH]SC + [H] | 3.680 |
| C-C | C=C[C]=O + [CH2]SC | 3.306 |
| C-S | C=CC(=O)C[S] + [CH3] | 3.266 |
| C-S | [CH2]C(=O)C=C + C[S] | 2.944 |

## C=CC(=O)Cc1ccc(C)cc1

| bond | radicals formed | bond dissociation enthalpy (eV) |
| --- | --- | --- |
| C-H | C=CC(=O)Cc1c[c]c(C)cc1 + [H] | 4.877 |
| C-H | C=CC(=O)Cc1[c]cc(C)cc1 + [H] | 4.868 |
| C-H | [CH]=CC(=O)Cc1ccc(C)cc1 + [H] | 4.784 |
| C-H | C=[C]C(=O)Cc1ccc(C)cc1 + [H] | 4.678 |
| C-C | C=CC(=O)Cc1cc[c]cc1 + [CH3] | 4.488 |
| C-C | [CH2]C(=O)C=C + Cc1cc[c]cc1 | 4.217 |
| C-C | [CH]=C + Cc1ccc(C[C]=O)cc1 | 4.136 |
| C-H | [CH2]c1ccc(CC(=O)C=C)cc1 + [H] | 3.875 |
| C-H | C=CC(=O)[CH]c1ccc(C)cc1 + [H] | 3.574 |
| C-C | C=C[C]=O + [CH2]c1ccc(C)cc1 | 3.076 |